**Isomers (calculated, gas phase, 298.15 K, from a machine-learned potential, ±0.2 kcal/mol)**

**C5H7BrO3**

isomer	ΔH relative to the lowest isomer listed (kcal/mol)
O=C(O)[C@H]1C[C@H](Br)CO1	0.3
O=C(O)[C@H]1C[C@@H](Br)CO1	0.0

**C4H4FNO2**

isomer	ΔH relative to the lowest isomer listed (kcal/mol)
O=C(O)/C=C\C=N/F	1.6
O=C(O)/C=C/C=N\F	0.9
O=C(O)/C=C\C=N\F	0.7
O=C(O)/C=C/C=N/F	0.0

**C5H10N2O3**

isomer	ΔH relative to the lowest isomer listed (kcal/mol)
C/N=C(\CCCO)[N+](=O)[O-]	1.2
C/N=C(/CCCO)[N+](=O)[O-]	0.0

**C18H19F2NO2**

isomer	ΔH relative to the lowest isomer listed (kcal/mol)
FC(F)[C@H]1CCC[C@H]1COc1ccccc1Oc1cccnc1	3.1
FC(F)[C@H]1CCC[C@@H]1COc1ccccc1Oc1cccnc1	0.0

**C8H16N2O2S**

isomer	ΔH relative to the lowest isomer listed (kcal/mol)
NS(=O)(=O)[C@H]1CC[C@H]2NCCC[C@H]21	2.4
NS(=O)(=O)[C@H]1CC[C@@H]2NCCC[C@@H]12	1.2
NS(=O)(=O)[C@H]1CC[C@@H]2NCCC[C@H]12	0.2
NS(=O)(=O)[C@H]1CC[C@H]2NCCC[C@@H]21	0.0

**C4H13NSSi**

isomer	ΔH relative to the lowest isomer listed (kcal/mol)
CN(C)CSC[SiH3]	18.5
CS[SiH2]CN(C)C	0.0

**C10H16O2**

isomer	ΔH relative to the lowest isomer listed (kcal/mol)
C=C/C(O)=C\C(=O)CC(C)(C)C	11.0
C=C/C(O)=C/C(=O)CC(C)(C)C	0.0

**C9H13N3O6S4**

isomer	ΔH relative to the lowest isomer listed (kcal/mol)
CS[C@H]1C[C@@](NS(=O)(=O)c2cnoc2C(C)=O)(S(N)(=O)=O)S1	0.6
CS[C@H]1C[C@](NS(=O)(=O)c2cnoc2C(C)=O)(S(N)(=O)=O)S1	0.0